Geometry, computed (gas phase, Å, at the energy minimum)

**Cc1ccc(/C=N/O)c(/C=N\c2ccc(N)c(N(C)C)n2)c1N, C16H20N6O**

43
C16H20N6O
C -0.743 1.647 -2.113
H 1.903 1.534 -2.118
H -3.646 -0.721 -1.935
C 1.703 2.801 1.647
O 3.972 1.153 -1.099
H 2.498 3.410 2.059
H 1.052 0.872 4.174
N 2.986 0.158 -1.050
C -1.618 -0.659 -2.000
H 1.605 -0.935 2.792
H -1.991 -1.347 2.756
H -1.619 -0.998 1.049
C 0.935 -1.729 -1.660
H -3.006 0.793 -1.720
H 2.165 2.115 4.109
C 0.177 0.965 1.790
H 1.483 3.959 -0.166
H -1.246 1.930 -3.036
C -0.504 0.190 -1.944
N -2.888 -0.102 -2.168
N -0.367 1.276 0.625
N -0.442 2.610 -1.325
N -0.326 -0.144 2.507
H 0.270 -2.027 3.196
C 0.777 -0.347 -1.762
C -1.457 -2.048 -1.908
C -1.641 -0.583 2.063
H -3.214 -2.803 -2.902
C 1.142 3.117 0.416
C 0.119 2.314 -0.063
H 4.680 0.765 -0.581
H -0.044 -3.630 -1.669
C 1.225 1.716 2.367
H -2.332 0.255 2.075
H 0.680 -1.714 1.493
H -2.346 -3.995 -1.934
H -3.338 -2.775 -1.144
N 1.742 1.349 3.610
C 0.615 -1.269 2.493
C -2.652 -2.953 -1.977
C -0.173 -2.558 -1.739
H 1.926 -2.137 -1.533
C 1.938 0.544 -1.672

Rotational constants (GHz): 0.368, 0.233, 0.206

**Cc1ccc(/C=N\O)c(/C=N/c2ccc(N)c(N(C)C)n2)c1N, C16H20N6O**

43
C16H20N6O
N -0.860 -0.641 -0.677
H 1.766 0.322 2.882
C 0.168 -1.915 2.520
H -0.760 -4.823 3.683
H 0.813 0.388 -0.080
N 1.108 -1.600 3.524
C 0.032 0.277 -0.827
C -1.546 -3.358 1.688
C 0.292 2.981 -4.092
N 0.095 -1.147 1.446
C -0.778 -1.446 0.477
H 0.464 -3.812 4.194
C 2.151 -0.680 3.094
H -1.888 -0.421 -2.265
H 1.948 3.838 -3.016
C 2.021 2.388 -0.838
H -1.422 2.674 -6.030
C -0.813 1.107 -3.052
C -0.623 -3.075 2.683
C -0.701 2.020 -4.125
H -2.176 -4.234 1.774
H 3.081 2.358 -1.060
H -0.317 -1.798 5.061
C -1.644 1.914 -5.285
N -1.752 0.119 -3.110
H 0.379 2.941 1.577
H 0.378 3.672 -4.922
H 1.230 -1.088 5.547
N 1.776 2.667 0.386
C 1.062 2.205 -1.952
C 0.075 1.196 -1.952
C 0.480 -1.125 4.758
H -1.571 0.936 -5.766
N -0.474 -3.868 3.822
O 0.402 2.748 0.637
C 1.181 3.076 -3.023
H 0.062 -0.119 4.626
H -2.336 -2.732 -0.224
H 2.624 -1.056 2.191
H 2.893 -0.617 3.889
H -2.683 2.049 -4.973
H -2.503 0.211 -3.766
C -1.635 -2.533 0.573

Rotational constants (GHz): 0.501, 0.143, 0.115

**Cc1ccc(/C=N\O)c(/C=N\c2ccc(N)c(N(C)C)n2)c1N, C16H20N6O**

43
C16H20N6O
H 1.987 1.810 3.337
H 2.928 -0.485 3.698
C 1.942 1.055 2.567
C 2.470 -0.216 2.755
H -2.135 -1.856 3.536
N -1.777 -0.072 3.201
H 2.921 -2.775 2.815
N -0.722 2.510 -2.181
H -1.626 0.418 -3.968
H 2.906 -2.798 -1.829
C -1.438 1.610 -1.387
H -0.715 2.283 -3.161
H 2.391 -3.098 1.265
H 3.757 -2.152 -0.417
C -1.921 0.724 0.827
H -2.863 1.664 -3.824
H -3.308 -0.039 -3.721
H -3.736 -0.857 -1.558
H -3.352 -0.877 0.871
H 3.329 -1.075 -1.764
H -0.716 3.725 0.353
H 0.594 -2.223 -2.187
C -2.817 -0.180 0.249
C 2.386 -1.155 1.737
C 0.687 -1.369 -1.517
C 1.308 1.332 1.366
C 1.795 -0.744 0.523
H -1.355 1.764 2.669
C 3.001 -1.937 -1.169
N 1.711 -1.680 -0.531
N 0.729 2.606 1.184
C -0.370 2.709 0.539
H 0.932 -0.477 -2.105
C -3.030 -0.161 -1.122
C -1.687 0.810 2.276
C -2.347 0.713 -1.961
C -2.549 0.689 -3.447
N 1.267 0.458 0.355
N 2.887 -2.450 1.862
H -0.264 -1.197 -1.019
H 0.213 2.688 -1.847
O -2.165 -1.335 2.731
C -1.249 1.639 -0.001

Rotational constants (GHz): 0.352, 0.234, 0.203

**Cc1ccc(/C=N/O)c(C=O)c1, C9H9NO2**

21
C9H9NO2
H -0.593 0.932 -2.362
H 1.098 -1.406 1.623
C -1.567 1.980 -0.231
C 0.653 -0.664 -1.666
O -2.096 2.495 0.727
H -1.133 1.484 2.423
H 0.375 -1.885 -3.408
C -0.632 0.831 -0.228
C 1.117 -1.308 -0.518
H -0.359 -0.223 5.118
H 1.059 -0.299 -3.745
H 2.059 -1.559 -3.019
O -0.660 0.410 4.463
H 1.805 -2.137 -0.615
C 1.062 -1.124 -3.036
C 0.721 -0.900 0.746
C -0.554 0.581 2.277
C -0.161 0.171 0.923
N -0.209 -0.150 3.268
H -1.770 2.367 -1.247
C -0.217 0.404 -1.493

Rotational constants (GHz): 1.535, 0.613, 0.439